**Reaction enthalpies from bond strengths (computed, isolated molecules, 298.15 K, bond dissociation enthalpies in kJ/mol, ±2 kJ/mol)**

FC(F)(F)C1CCO1 + hydrogen bromide (Br) -> BrC1CCO1 + fluoroform (FC(F)F); broken C-C in FC(F)(F)C1CCO1 403, Br-H in hydrogen bromide (Br) 365; formed C-Br in BrC1CCO1 292, C-H in fluoroform (FC(F)F) 446; ΔH 768 - 738 = 30 kJ/mol